## Enthalpies of homolysis, calculated (gas phase, 298.15 K, ±0.02 eV)

### C#Cc1nc(C#N)co1

| bond | radicals formed | enthalpy of homolysis (eV) |
| --- | --- | --- |
| C-C | [C]#C + N#Cc1co[c]n1 | 6.251 |
| C-C | C#Cc1n[c]co1 + [C]#N | 5.922 |
| C-H | [C]#Cc1nc(C#N)co1 + hydrogen atom ([H]) | 5.845 |
| C-H | C#Cc1nc(C#N)[c]o1 + hydrogen atom ([H]) | 5.319 |

### C#Cc1nc(C)co1

| bond | radicals formed | enthalpy of homolysis (eV) |
| --- | --- | --- |
| C-C | [C]#C + Cc1co[c]n1 | 6.209 |
| C-H | [C]#Cc1nc(C)co1 + hydrogen atom ([H]) | 5.670 |
| C-H | C#Cc1nc(C)[c]o1 + hydrogen atom ([H]) | 5.257 |
| C-C | C#Cc1n[c]co1 + methyl radical ([CH3]) | 4.855 |
| C-H | C#Cc1nc([CH2])co1 + hydrogen atom ([H]) | 3.973 |

### C#Cc1nc(C=C)co1

| bond | radicals formed | enthalpy of homolysis (eV) |
| --- | --- | --- |
| C-C | [C]#C + C=Cc1co[c]n1 | 6.210 |
| C-H | [C]#Cc1nc(C=C)co1 + hydrogen atom ([H]) | 5.687 |
| C-C | C#Cc1n[c]co1 + vinyl radical ([CH]=C) | 5.398 |
| C-H | C#Cc1nc(C=C)[c]o1 + hydrogen atom ([H]) | 5.256 |
| C-H | [CH]=Cc1coc(C#C)n1 + hydrogen atom ([H]) | 4.895 |
| C-H | C#Cc1nc([C]=C)co1 + hydrogen atom ([H]) | 4.668 |

### C#Cc1nc(C=O)co1

| bond | radicals formed | enthalpy of homolysis (eV) |
| --- | --- | --- |
| C-C | [C]#C + O=Cc1co[c]n1 | 6.234 |
| C-H | [C]#Cc1nc(C=O)co1 + hydrogen atom ([H]) | 5.750 |
| C-H | C#Cc1nc(C=O)[c]o1 + hydrogen atom ([H]) | 5.304 |
| C-C | C#Cc1n[c]co1 + formyl radical ([CH]=O) | 4.517 |
| C-H | C#Cc1nc([C]=O)co1 + hydrogen atom ([H]) | 4.005 |